Bond strengths of CN(C)CC=CCC(=O)OO (computed, isolated molecules, 298.15 K, some bonds left out, from a machine-learned potential, ±0.5 kcal/mol):

bond,radicals formed,bond dissociation enthalpy (kcal/mol)
O-O,CN(C)CC=CCC([O])=O + [OH] (hydroxyl radical),45.8
C-N,C[N]C + [CH2]C=CCC(=O)OO,65.7
C-N,[CH3] (methyl radical) + C[N]CC=CCC(=O)OO,79.7
C-H,CN(C)CC=C[CH]C(=O)OO + [H] (hydrogen atom),81.0
C-H,CN(C)[CH]C=CCC(=O)OO + [H] (hydrogen atom),82.3
C-O,CN(C)CC=CC[C]=O + [O]O,82.4
C-H,[CH2]N(C)CC=CCC(=O)OO + [H] (hydrogen atom),92.9
C-C,[CH2]N(C)C + [CH]=CCC(=O)OO,93.9
O-H,CN(C)CC=CCC(=O)O[O] + [H] (hydrogen atom),95.8
C-C,[CH]=CCN(C)C + [CH2]C(=O)OO,97.6
C-H,CN(C)CC=[C]CC(=O)OO + [H] (hydrogen atom),108.4
C-H,CN(C)C[C]=CCC(=O)OO + [H] (hydrogen atom),109.2